**Computed electron affinities of radicals (isolated molecules, 298.15 K, ±0.5 kcal/mol)**

radical: anion; electron affinity (kcal/mol)
O=C(O)[C]1C=CCC=C1: O=C(O)[C-]1C=CCC=C1; 37.3
O=C[C]1C=CC(C2CCC2)C=C1: O=C[C-]1C=CC(C2CCC2)C=C1; 42.3
O=C(O)[C]1C=CC(Cc2ccccc2)C=C1: O=C(O)[C-]1C=CC(Cc2ccccc2)C=C1; 42.5
O=C(O)[C]1C=CC(c2ccco2)C=C1: O=C(O)[C-]1C=CC(c2ccco2)C=C1; 44.1
O=C(O)[CH]C1C=CCC=C1: O=C(O)[CH-]C1C=CCC=C1; 44.2
O=C[C]1C=CC([N+](=O)[O-])C=C1: O=C[C-]1C=CC([N+](=O)[O-])C=C1; 61.7
O=C(O)C1C=CC([S])C=C1: O=C(O)C1C=CC([S-])C=C1; 70.7
[O]C(=O)CC1C=CCC=C1: O=C([O-])CC1C=CCC=C1; 80.8
[O]C(=O)C1C=CCC=C1: O=C([O-])C1C=CCC=C1; 82.3
[O]C(=O)C1C=CC(Cc2ccccc2)C=C1: O=C([O-])C1C=CC(Cc2ccccc2)C=C1; 83.6
[O]C(=O)C1C=CC(c2ccco2)C=C1: O=C([O-])C1C=CC(c2ccco2)C=C1; 86.2
[O]C(=O)C1C=CC(S)C=C1: O=C([O-])C1C=CC(S)C=C1; 87.5